## Enthalpies of isomers, computed (gas phase, 298.15 K, from a machine-learned potential, ±0.01 eV)

### C5H10O5S

isomer                               ΔH relative to the lowest isomer listed (eV)
C[S@@](=O)C[C@@H](O)[C@H](O)C(=O)O   0.000
C[S@@](=O)C[C@H](O)[C@H](O)C(=O)O    0.017
C[S@@](=O)C[C@@H](O)[C@@H](O)C(=O)O  0.040
C[S@@](=O)C[C@H](O)[C@@H](O)C(=O)O   0.078

### C21H25FOS

isomer                                          ΔH relative to the lowest isomer listed (eV)
O[C@@H]1CCC[C@H]1CCSc1cc(F)c2cc3c(cc2c1)CCCC3   0.000
O[C@@H]1CCC[C@@H]1CCSc1cc(F)c2cc3c(cc2c1)CCCC3  0.014

### C9H19ClSi

isomer                            ΔH relative to the lowest isomer listed (eV)
C[Si](C)(C)[C@H]1CC[C@H](Cl)CC1   0.000
C[Si](C)(C)[C@H]1CC[C@@H](Cl)CC1  0.014

### C13H16O

isomer                   ΔH relative to the lowest isomer listed (eV)
Cc1ccc(/C=C/C=C/CCO)cc1  0.000
Cc1ccc(/C=C/C=C\CCO)cc1  0.031
Cc1ccc(/C=C\C=C\CCO)cc1  0.103
Cc1ccc(/C=C\C=C/CCO)cc1  0.148